Conformers (computed, isolated molecules, atoms numbered as in the SMILES, hydrogens last, ±0.004 eV)

CS(=O)(=O)CO[SiH2]O:

{"conformer": "1", "shape": "C1-S2-C5-O6 -58°; S2-C5-O6-Si7 -78°; C5-O6-Si7-O8 90°; O6-Si7-O8-H16 -60°; hydrogen bond O8-H···O4 2.07 Å", "delta_e_ev": 0.000}
{"conformer": "2", "shape": "C1-S2-C5-O6 60°; S2-C5-O6-Si7 94°; C5-O6-Si7-O8 -28°; O6-Si7-O8-H16 -43°; hydrogen bond O8-H···O3 1.99 Å", "delta_e_ev": 0.036}
{"conformer": "3", "shape": "C1-S2-C5-O6 -61°; S2-C5-O6-Si7 -77°; C5-O6-Si7-O8 -4°; O6-Si7-O8-H16 65°; hydrogen bond O8-H···O4 2.10 Å", "delta_e_ev": 0.044}
{"conformer": "4", "shape": "C1-S2-C5-O6 171°; S2-C5-O6-Si7 -79°; C5-O6-Si7-O8 93°; O6-Si7-O8-H16 -56°; hydrogen bond O8-H···O3 2.10 Å", "delta_e_ev": 0.154}
{"conformer": "5", "shape": "C1-S2-C5-O6 171°; S2-C5-O6-Si7 -96°; C5-O6-Si7-O8 31°; O6-Si7-O8-H16 43°; hydrogen bond O8-H···O3 1.98 Å", "delta_e_ev": 0.184}

CC[C@@H]1CNC[C@@H]1[Si](C)(C)[C@@H](C#N)C(=O)CCOc1nnco1:

{"conformer": "1", "shape": "C1-C2-C3-C4 -67°; C6-C7-Si8-C9 -52°; C7-Si8-C11-C12 48°; Si8-C11-C14-O15 75°; C11-C14-C16-C17 -179°", "delta_e_ev": 0.000}
{"conformer": "2", "shape": "C1-C2-C3-C4 -68°; C6-C7-Si8-C9 -170°; C7-Si8-C11-C12 -74°; Si8-C11-C14-O15 33°; C11-C14-C16-C17 113°", "delta_e_ev": 0.002}
{"conformer": "3", "shape": "C1-C2-C3-C4 -153°; C6-C7-Si8-C9 -180°; C7-Si8-C11-C12 -68°; Si8-C11-C14-O15 79°; C11-C14-C16-C17 155°", "delta_e_ev": 0.024}
{"conformer": "4", "shape": "C1-C2-C3-C4 -60°; C6-C7-Si8-C9 -57°; C7-Si8-C11-C12 154°; Si8-C11-C14-O15 88°; C11-C14-C16-C17 168°", "delta_e_ev": 0.034}
{"conformer": "5", "shape": "C1-C2-C3-C4 54°; C6-C7-Si8-C9 61°; C7-Si8-C11-C12 67°; Si8-C11-C14-O15 85°; C11-C14-C16-C17 152°", "delta_e_ev": 0.043}